Computed geometry and vibrations (isolated molecules, Å, at the energy minimum):

C#CC#CCC(C)C, C8H10

18
C#CC#CCC(C)C
C 3.2891 3.0411 -1.9460
C 2.6696 2.2065 -1.3274
C 1.9639 1.2622 -0.6262
C 1.3423 0.4295 -0.0040
C 0.5666 -0.5774 0.7115
C -0.7988 -0.8553 0.0673
C -1.6713 0.3913 0.0759
C -1.4789 -2.0054 0.7966
H 3.8312 3.7729 -2.4911
H 1.1457 -1.5019 0.7579
H 0.4150 -0.2455 1.7423
H -0.6201 -1.1505 -0.9696
H -2.6246 0.1986 -0.4150
H -1.8799 0.6999 1.1025
H -1.1841 1.2206 -0.4345
H -0.8713 -2.9099 0.7681
H -1.6487 -1.7451 1.8431
H -2.4456 -2.2315 0.3485

Harmonic vibrations (cm^-1): 58, 70, 156, 197, 228, 257, 316, 330, 347, 416, 453, 486, 510, 624, 627, 732, 831, 883, 936, 968, 980, 1136, 1154, 1163, 1203, 1263, 1312, 1374, 1379, 1409, 1424, 1474, 1495, 1500, 1511, 1517, 2116, 2306, 3026, 3028, 3030, 3041, 3074, 3101, 3106, 3116, 3122, 3463
Zero-point energy: 4.107 eV
Entropy at 298.15 K (vibrations below 60 cm^-1 counted as 60): 396.0 J/(mol K)
Rotational constants (GHz): 6.649, 0.766, 0.713

C#CC#CCCC=C, C8H8

16
C#CC#CCCC=C
C 1.5051 -3.5472 -2.4483
C 0.9635 -2.5312 -2.0784
C 0.3486 -1.3802 -1.6551
C -0.1937 -0.3618 -1.2873
C -0.8528 0.8471 -0.8039
C -1.1142 0.8067 0.7099
C 0.1491 0.7273 1.5068
C 0.5212 1.6378 2.4048
H 1.9806 -4.4388 -2.7729
H -0.2322 1.7122 -1.0434
H -1.7975 0.9696 -1.3356
H -1.7448 -0.0581 0.9264
H -1.6709 1.7009 0.9920
H 0.7877 -0.1281 1.3147
H -0.0953 2.5024 2.6150
H 1.4454 1.5414 2.9555

Harmonic vibrations (cm^-1): 51, 82, 110, 158, 209, 306, 328, 399, 472, 486, 524, 625, 628, 657, 677, 828, 906, 939, 1002, 1020, 1038, 1141, 1162, 1215, 1268, 1321, 1354, 1366, 1462, 1481, 1490, 1696, 2117, 2307, 3039, 3044, 3086, 3095, 3142, 3156, 3236, 3464
Zero-point energy: 3.477 eV
Entropy at 298.15 K (vibrations below 60 cm^-1 counted as 60): 390.4 J/(mol K)
Rotational constants (GHz): 4.894, 0.819, 0.725

C#CC#CCN(C)C, C7H9N

17
C#CC#CCN(C)C
C 1.5800 -1.2244 3.8825
C 1.3272 -1.1103 2.7054
C 1.0392 -0.9791 1.3708
C 0.7933 -0.8718 0.1891
C 0.4448 -0.6831 -1.2309
N -0.5198 0.3755 -1.4823
C -1.7981 0.0968 -0.8501
C -0.0105 1.6732 -1.0721
H 1.8035 -1.3257 4.9149
H 1.3550 -0.4624 -1.7895
H 0.0418 -1.6184 -1.6209
H -2.1695 -0.8689 -1.1899
H -1.7357 0.0813 0.2466
H -2.5129 0.8628 -1.1446
H 0.1532 1.7420 0.0119
H 0.9332 1.8713 -1.5784
H -0.7246 2.4413 -1.3626

Harmonic vibrations (cm^-1): 67, 68, 159, 193, 252, 261, 319, 338, 402, 416, 479, 483, 542, 623, 632, 738, 840, 972, 1070, 1071, 1124, 1131, 1191, 1195, 1311, 1358, 1359, 1444, 1465, 1479, 1490, 1504, 1509, 1523, 2114, 2298, 2970, 2973, 3050, 3080, 3080, 3095, 3124, 3127, 3465
Zero-point energy: 3.805 eV
Entropy at 298.15 K (vibrations below 60 cm^-1 counted as 60): 391.6 J/(mol K)
Rotational constants (GHz): 4.744, 0.891, 0.883

C#CC#CCNC(C)=O, C7H7NO

16
C#CC#CCNC(C)=O
C -1.1312 -2.5645 -4.2269
C -0.7837 -2.1944 -3.1299
C -0.3852 -1.7754 -1.8859
C -0.0233 -1.4129 -0.7897
C 0.3959 -0.9561 0.5295
N 0.1022 0.4557 0.6903
C 0.5609 1.1178 1.7838
C 0.2018 2.5792 1.8700
O 1.2329 0.5546 2.6295
H -1.4356 -2.8918 -5.1899
H -0.1059 -1.5406 1.3029
H 1.4663 -1.1132 0.6635
H -0.4842 0.9132 0.0180
H -0.4594 2.9049 1.0704
H -0.2717 2.7628 2.8307
H 1.1204 3.1605 1.8339

Harmonic vibrations (cm^-1): 10, 37, 57, 124, 140, 181, 236, 301, 346, 367, 470, 482, 525, 605, 628, 630, 642, 733, 980, 1001, 1008, 1061, 1125, 1177, 1254, 1270, 1381, 1410, 1480, 1493, 1508, 1541, 1747, 2122, 2314, 3048, 3060, 3086, 3145, 3152, 3461, 3670
Zero-point energy: 3.286 eV
Entropy at 298.15 K (vibrations below 60 cm^-1 counted as 60): 424.7 J/(mol K)
Rotational constants (GHz): 6.541, 0.534, 0.498